Geometry, calculated (gas phase, Å, at the energy minimum)

16
C5H8O2S
C 0.7455 0.1230 1.8495
S 2.8813 -0.7044 0.2161
C 1.1621 -0.7110 0.6656
H -1.5604 -0.4927 0.5200
H 1.5094 0.7113 2.3339
O -2.4979 0.0833 -1.8481
H 2.6893 -0.6402 -1.1077
H -1.6986 1.2302 0.2902
H -2.4874 -0.0669 -2.8016
H 0.6568 -1.6591 0.5432
H -0.0048 -0.2928 2.5059
O -0.2905 0.0315 -2.2285
C 0.3335 0.5216 0.4631
C -1.2073 0.1448 -1.4589
H 0.8612 1.3590 0.0299
C -1.0922 0.3622 0.0272

Structure: O=C(O)C[C@H]1C[C@@H]1S

18
C5H10O2Si
C 0.1707 0.0875 1.2906
H 0.8433 -0.6342 -3.3285
H -1.0257 1.1754 -1.7997
C -0.2882 1.0672 0.2497
O -0.4044 -1.8491 2.5082
H 0.4249 0.5958 2.2236
C 0.7198 1.7680 -0.6028
H 0.5620 2.8087 -0.8407
H -1.1556 1.6441 0.5381
Si 0.4415 -0.8407 -1.9227
H 1.6346 -1.2711 -1.1619
H -0.5648 -1.9192 -1.8703
H 1.0769 -0.4346 0.9810
O -1.9834 -1.0025 1.1634
C -0.2138 0.7444 -1.2259
H -1.1235 -2.4748 2.6614
H 1.7566 1.4851 -0.4786
C -0.8707 -0.9498 1.6150

Structure: O=C(O)C[C@H]1C[C@H]1[SiH3]